# Conformers, computed (gas phase, atoms numbered as in the SMILES, hydrogens last, ±0.4 kJ/mol)

## CC(C)NC(=O)c1nnn(CC(F)(F)F)n1

conformer	shape	energy above the lowest (kJ/mol)
1	C1-C2-N4-C5 159°; C2-N4-C5-O6 -1°; N4-C5-C7-N8 1°; N9-N10-C11-C12 -93°; N10-C11-C12-F13 61°	0.00
2	C1-C2-N4-C5 157°; C2-N4-C5-O6 -2°; N4-C5-C7-N8 -3°; N9-N10-C11-C12 92°; N10-C11-C12-F13 -61°	0.00
3	C1-C2-N4-C5 -62°; C2-N4-C5-O6 1°; N4-C5-C7-N8 4°; N9-N10-C11-C12 -92°; N10-C11-C12-F13 179°	6.19
4	C1-C2-N4-C5 158°; C2-N4-C5-O6 -4°; N4-C5-C7-N8 179°; N9-N10-C11-C12 99°; N10-C11-C12-F13 -57°	7.10

## CC(C)N[C@H](F)[C@H](C)/C=C\[C@H]1CCN(C=O)[C@@H]1Br

conformer	shape	energy above the lowest (kJ/mol)
1	C1-C2-N4-C5 -69°; C2-N4-C5-F6 -60°; N4-C5-C7-C8 -179°; C5-C7-C9-C10 -102°; C9-C10-C11-C12 146°	0.00
2	C1-C2-N4-C5 -77°; C2-N4-C5-F6 -65°; N4-C5-C7-C8 55°; C5-C7-C9-C10 -109°; C9-C10-C11-C12 136°	6.85
3	C1-C2-N4-C5 74°; C2-N4-C5-F6 -68°; N4-C5-C7-C8 -179°; C5-C7-C9-C10 -109°; C9-C10-C11-C12 167°	8.11
4	C1-C2-N4-C5 -160°; C2-N4-C5-F6 -70°; N4-C5-C7-C8 56°; C5-C7-C9-C10 -116°; C9-C10-C11-C12 139°	8.65
5	C1-C2-N4-C5 168°; C2-N4-C5-F6 -62°; N4-C5-C7-C8 56°; C5-C7-C9-C10 -115°; C9-C10-C11-C12 135°	11.07

## CC(C)N[C@H](F)[C@H](C)/C=C\[C@@H]1CCN(C=O)[C@@H]1Br

conformer	shape	energy above the lowest (kJ/mol)
1	C1-C2-N4-C5 79°; C2-N4-C5-F6 -62°; N4-C5-C7-C8 180°; C5-C7-C9-C10 -106°; C9-C10-C11-C12 -156°	0.00
2	C1-C2-N4-C5 163°; C2-N4-C5-F6 -65°; N4-C5-C7-C8 54°; C5-C7-C9-C10 -125°; C9-C10-C11-C12 -136°	9.87
3	C1-C2-N4-C5 -46°; C2-N4-C5-F6 -62°; N4-C5-C7-C8 -58°; C5-C7-C9-C10 -90°; C9-C10-C11-C12 -130°	11.43
4	C1-C2-N4-C5 76°; C2-N4-C5-F6 -70°; N4-C5-C7-C8 54°; C5-C7-C9-C10 -112°; C9-C10-C11-C12 -146°	11.58
5	C1-C2-N4-C5 -48°; C2-N4-C5-F6 -64°; N4-C5-C7-C8 55°; C5-C7-C9-C10 -116°; C9-C10-C11-C12 -144°	16.02